**Conformers, computed (gas phase, atoms numbered as in the SMILES, hydrogens last, machine-learned potential, ±0.4 kJ/mol)**

**CNc1nc(C(=O)OCC#C[Si](C)(C)CC(=O)OC)no1**

conformer: shape | energy above the lowest (kJ/mol)
1: C1-N2-C3-N4 12°; N4-C5-C6-O7 -3°; C5-C6-O8-C9 -177°; C6-O8-C9-C10 79°; C11-Si12-C15-C16 52° | 0.00
2: C1-N2-C3-N4 168°; N4-C5-C6-O7 -2°; C5-C6-O8-C9 -178°; C6-O8-C9-C10 76°; C11-Si12-C15-C16 33° | 7.04
3: C1-N2-C3-N4 12°; N4-C5-C6-O7 1°; C5-C6-O8-C9 -180°; C6-O8-C9-C10 -179°; C11-Si12-C15-C16 175° | 8.08
4: C1-N2-C3-N4 -11°; N4-C5-C6-O7 5°; C5-C6-O8-C9 -179°; C6-O8-C9-C10 -177°; C11-Si12-C15-C16 56° | 9.26
5: C1-N2-C3-N4 -12°; N4-C5-C6-O7 -1°; C5-C6-O8-C9 179°; C6-O8-C9-C10 -78°; C11-Si12-C15-C16 50° | 9.85

**CNc1nc(C(N)=O)ncc1S**

1: C1-N2-C3-N4 6°; N4-C5-C6-N7 -179°; C5-C6-N7-H17 -1°; C10-C11-S12-H20 109° | 0.00
2: C1-N2-C3-N4 7°; N4-C5-C6-N7 -3°; C5-C6-N7-H17 178°; C10-C11-S12-H20 111° | 7.55

**CNc1nc([C@@H](NO)O[P@@](COc2cccnc2)C[N+](=O)[O-])ns1**

1: C1-N2-C3-N4 174°; N4-C5-C6-N7 173°; C5-C6-N7-O8 65°; C6-N7-O8-H31 -85°; C5-C6-O9-P10 -54°; hydrogen bond N2-H···N17 2.03 Å; hydrogen bond O8-H···N23 2.11 Å | 0.00
2: C1-N2-C3-N4 -11°; N4-C5-C6-N7 -32°; C5-C6-N7-O8 72°; C6-N7-O8-H31 -74°; C5-C6-O9-P10 88°; hydrogen bond O8-H···N4 2.04 Å | 35.87